# Acidities of CCC=NC(=O)CC1CCC1 (computed, gas phase, 298.15 K, machine-learned potential, ±2 kJ/mol)

ion formed: atom | deprotonation enthalpy (kJ/mol)
- CCC=NC(=O)[CH-]C1CCC1: C | 1506.3